Computed effects of one substituent (gas phase, 298.15 K, ±3 kJ/mol):

Bond dissociation enthalpy:

| substituent | molecule | product | bond dissociation enthalpy (kJ/mol) |
| --- | --- | --- | --- |
| aminomethyl | NCCOCC1CC1 | NC[CH]OCC1CC1 + [H] | 400 |
| formyl | O=CCOCC1CC1 | O=C[CH]OCC1CC1 + [H] | 346 |
| vinyl | C=CCOCC1CC1 | C=C[CH]OCC1CC1 + [H] | 337 |
| cyano | N#CCOCC1CC1 | N#C[CH]OCC1CC1 + [H] | 363 |
| phenyl | c1ccc(COCC2CC2)cc1 | [CH](OCC1CC1)c1ccccc1 + [H] | 350 |
| hydroxy | OCOCC1CC1 | O[CH]OCC1CC1 + [H] | 403 |
| benzyl | c1ccc(CCOCC2CC2)cc1 | [CH](Cc1ccccc1)OCC1CC1 + [H] | 399 |
| fluoro | FCOCC1CC1 | F[CH]OCC1CC1 + [H] | 414 |

| substituent | molecule | product | bond dissociation enthalpy (kJ/mol) |
| --- | --- | --- | --- |
| trifluoromethyl | OCc1ccc2cccc(C(F)(F)F)c2c1 | OCc1ccc2[c]ccc(C(F)(F)F)c2c1 + [H] | 474 |
| mercapto | OCc1ccc2cccc(S)c2c1 | OCc1ccc2[c]ccc(S)c2c1 + [H] | 474 |
| methoxy | COc1cccc2ccc(CO)cc12 | COc1cc[c]c2ccc(CO)cc12 + [H] | 477 |
| bromo | OCc1ccc2cccc(Br)c2c1 | OCc1ccc2[c]ccc(Br)c2c1 + [H] | 475 |
| methoxycarbonyl | COC(=O)c1cccc2ccc(CO)cc12 | COC(=O)c1cc[c]c2ccc(CO)cc12 + [H] | 473 |
| methylsulfonyl | CS(=O)(=O)c1cccc2ccc(CO)cc12 | CS(=O)(=O)c1cc[c]c2ccc(CO)cc12 + [H] | 474 |
| ethynyl | C#Cc1cccc2ccc(CO)cc12 | C#Cc1cc[c]c2ccc(CO)cc12 + [H] | 474 |
| chloro | OCc1ccc2cccc(Cl)c2c1 | OCc1ccc2[c]ccc(Cl)c2c1 + [H] | 476 |

Hydrolysis of the C(=O)-N bond with O:

| substituent | molecule | product | reaction enthalpy (kJ/mol) |
| --- | --- | --- | --- |
| carboxy | CS(=O)(=O)CNC(=O)OCC(=O)O | CS(=O)(=O)CN + O=C(O)COC(=O)O | 41 |
| formyl | CS(=O)(=O)CNC(=O)OCC=O | CS(=O)(=O)CN + O=CCOC(=O)O | 41 |
| isopropyl | CC(C)COC(=O)NCS(C)(=O)=O | CC(C)COC(=O)O + CS(=O)(=O)CN | 33 |
| methoxycarbonyl | COC(=O)COC(=O)NCS(C)(=O)=O | COC(=O)COC(=O)O + CS(=O)(=O)CN | 42 |
| phenyl | CS(=O)(=O)CNC(=O)OCc1ccccc1 | CS(=O)(=O)CN + O=C(O)OCc1ccccc1 | 37 |
| tert-butyl | CC(C)(C)COC(=O)NCS(C)(=O)=O | CC(C)(C)COC(=O)O + CS(=O)(=O)CN | 32 |
| acetoxy | CC(=O)OCOC(=O)NCS(C)(=O)=O | CC(=O)OCOC(=O)O + CS(=O)(=O)CN | 39 |
| cyano | CS(=O)(=O)CNC(=O)OCC#N | CS(=O)(=O)CN + N#CCOC(=O)O | 36 |